Geometry (calculated, isolated molecules, Å, at the energy minimum):

CS[C@H]1C[N@]1NC(C)=O, C5H10N2OS:

Rotational constants (GHz): 2.513, 0.901, 0.692

19
CS[C@H]1C[N@]1NC(C)=O
C -2.7116 -1.0845 0.3537
S -2.6972 0.1319 -0.9762
C -0.9577 0.3130 -1.1880
C -0.4248 1.6107 -1.6375
N -0.2479 1.1914 -0.2278
N 1.0835 0.7257 -0.0274
C 1.2762 -0.3757 0.7695
C 2.6924 -0.5425 1.2607
O 0.3905 -1.1666 1.0225
H -2.2048 -0.6873 1.2273
H -3.7576 -1.2793 0.5787
H -2.2259 -2.0042 0.0401
H -0.4079 -0.5730 -1.4742
H -1.0975 2.4460 -1.7565
H 0.4579 1.5994 -2.2603
H 1.7323 1.4870 0.0946
H 2.9856 -1.5806 1.1344
H 2.7154 -0.3127 2.3248
H 3.3991 0.1014 0.7416

CS[C@H]1C[N@@]1NC(C)=O, C5H10N2OS:

Rotational constants (GHz): 2.045, 0.993, 0.795

19
CS[C@H]1C[N@@]1NC(C)=O
C 1.1769 1.9534 1.0988
S 2.2115 0.5363 0.6738
C 1.4345 0.0687 -0.8396
C 1.4321 -1.3782 -1.1890
N 0.1776 -0.7247 -0.8491
N -0.3381 -1.0808 0.4055
C -1.6012 -0.6480 0.7411
C -2.5073 -0.2748 -0.3986
O -1.9417 -0.6214 1.9079
H 0.1631 1.6374 1.3334
H 1.6210 2.4130 1.9780
H 1.1721 2.6737 0.2844
H 1.4721 0.8064 -1.6302
H 1.8427 -2.0523 -0.4476
H 1.5329 -1.6889 -2.2183
H 0.3193 -1.0936 1.1795
H -2.4642 -1.0194 -1.1891
H -2.1881 0.6724 -0.8313
H -3.5151 -0.1791 -0.0097

CCN(C)c1ccc(F)c(OC[C@H]2CCC[C@]2(CN)C(C)C)c1, C19H31FN2O:

Rotational constants (GHz): 0.449, 0.127, 0.116

54
CCN(C)c1ccc(F)c(OC[C@H]2CCC[C@]2(CN)C(C)C)c1
C 3.6244 2.1134 2.9510
C 2.3343 2.7178 3.4928
N 1.5488 1.8058 4.3084
C 2.0434 1.6005 5.6533
C 0.8997 0.7405 3.6947
C 0.4815 -0.3772 4.4350
C -0.2289 -1.4081 3.8312
C -0.5205 -1.3518 2.4860
F -1.2331 -2.3423 1.9102
C -0.0938 -0.2756 1.7154
O -0.3832 -0.1751 0.3813
C 0.2218 -1.1942 -0.4355
C 0.1522 -0.7811 -1.8883
C 1.0832 -1.6569 -2.7330
C 0.6472 -1.3442 -4.1564
C -0.8745 -1.3651 -4.0415
C -1.2311 -0.8106 -2.6308
C -2.2131 -1.8120 -2.0016
N -2.9036 -1.3156 -0.8174
C -1.8594 0.6043 -2.7017
C -1.0124 1.6087 -3.4843
C -3.2657 0.5882 -3.2981
C 0.6120 0.7541 2.3195
H 4.2698 1.7893 3.7671
H 3.4146 1.2498 2.3215
H 4.1710 2.8461 2.3579
H 1.7143 3.0891 2.6787
H 2.5613 3.5826 4.1155
H 1.2194 1.4216 6.3426
H 2.7431 0.7597 5.7292
H 2.5544 2.5044 5.9749
H 0.6955 -0.4521 5.4885
H -0.5640 -2.2587 4.4068
H 1.2716 -1.2834 -0.1414
H -0.2653 -2.1538 -0.2548
H 0.5375 0.2389 -1.9281
H 2.1357 -1.4526 -2.5359
H 0.9018 -2.7142 -2.5139
H 0.9987 -0.3487 -4.4352
H 1.0258 -2.0516 -4.8931
H -1.2155 -2.4013 -4.1118
H -1.3721 -0.8160 -4.8392
H -2.9723 -2.0447 -2.7518
H -1.6623 -2.7493 -1.8307
H -3.4323 -2.0615 -0.3869
H -2.2497 -0.9767 -0.1250
H -1.9413 0.9608 -1.6716
H -0.9246 1.3210 -4.5336
H -1.4925 2.5870 -3.4566
H -0.0069 1.7310 -3.0857
H -3.6553 1.6053 -3.3527
H -3.9463 -0.0004 -2.6887
H -3.2599 0.1883 -4.3143
H 0.9167 1.5665 1.6785

CCN(C)c1ccc(F)c(OC[C@H]2CCC[C@@]2(CN)C(C)C)c1, C19H31FN2O:

Rotational constants (GHz): 0.372, 0.175, 0.138

54
CCN(C)c1ccc(F)c(OC[C@H]2CCC[C@@]2(CN)C(C)C)c1
C 0.7820 -3.0799 -0.9947
C 0.7976 -2.4518 -2.3846
N 2.0894 -1.9158 -2.7802
C 3.0547 -2.9067 -3.2044
C 2.5814 -0.7953 -2.1070
C 3.9514 -0.5155 -2.0770
C 4.4204 0.6385 -1.4514
C 3.5431 1.5018 -0.8451
F 3.9972 2.6101 -0.2342
C 2.1698 1.2448 -0.8415
O 1.4026 2.1739 -0.2221
C 0.0089 1.9126 -0.0675
C -0.2400 0.9311 1.0649
C 0.3416 1.3556 2.4138
C -0.3144 0.3668 3.3705
C -1.7673 0.3127 2.8879
C -1.7261 0.5269 1.3496
C -2.0004 -0.8241 0.6797
N -1.8680 -0.7544 -0.7778
C -2.7608 1.5797 0.8743
C -2.6786 2.9234 1.6041
C -4.2014 1.0768 0.9821
C 1.6980 0.0974 -1.4672
H -0.2071 -3.4757 -0.7596
H 1.0456 -2.3435 -0.2361
H 1.4937 -3.9030 -0.9326
H 0.5226 -3.1969 -3.1315
H 0.0510 -1.6625 -2.4461
H 3.7495 -2.4776 -3.9251
H 3.6386 -3.3251 -2.3751
H 2.5238 -3.7175 -3.6973
H 4.6654 -1.1801 -2.5344
H 5.4764 0.8656 -1.4289
H -0.4157 1.5505 -1.0050
H -0.4145 2.8906 0.1454
H 0.2753 0.0069 0.7865
H 0.0457 2.3779 2.6614
H 1.4295 1.3169 2.4220
H 0.1587 -0.6113 3.2566
H -0.2314 0.6512 4.4184
H -2.2585 -0.6265 3.1468
H -2.3366 1.1073 3.3689
H -1.2538 -1.5338 1.0439
H -2.9763 -1.1996 1.0042
H -1.9613 -1.6816 -1.1727
H -2.6274 -0.2088 -1.1679
H -2.5576 1.7756 -0.1831
H -1.6624 3.2929 1.7136
H -3.2495 3.6727 1.0550
H -3.1143 2.8561 2.6010
H -4.4103 0.2383 0.3188
H -4.8953 1.8780 0.7272
H -4.4237 0.7606 2.0030
H 0.6385 -0.1060 -1.4498

O=Cc1cc2cccc(O)c2[nH]1, C9H7NO2:

Rotational constants (GHz): 1.990, 0.684, 0.509

19
O=Cc1cc2cccc(O)c2[nH]1
O 2.9969 2.6687 -1.0479
C 2.9519 1.4549 -1.0885
C 1.7908 0.6906 -0.6700
C 1.5952 -0.6732 -0.6576
C 0.2810 -0.9003 -0.1526
C -0.4923 -2.0509 0.0963
C -1.7622 -1.8847 0.6008
C -2.2932 -0.6026 0.8691
C -1.5512 0.5331 0.6332
O -1.9714 1.8112 0.8592
C -0.2604 0.3732 0.1199
N 0.6669 1.3213 -0.1987
H 3.8030 0.8580 -1.4510
H 2.3129 -1.4107 -0.9747
H -0.0989 -3.0368 -0.1035
H -2.3786 -2.7489 0.8015
H -3.2964 -0.5107 1.2662
H -2.8633 1.7905 1.2126
H 0.5695 2.3174 -0.1141

Cl[C@H]1C=CC1, C4H5Cl:

Rotational constants (GHz): 10.518, 2.834, 2.474

10
Cl[C@H]1C=CC1
Cl 2.0038 0.8045 -1.0899
C 0.2960 0.3957 -0.7688
C 0.0037 -1.0488 -0.4757
C -0.4981 -0.7850 0.7389
C -0.2086 0.7005 0.6720
H -0.2838 0.8504 -1.5663
H 0.1310 -1.9409 -1.0692
H -0.9652 -1.3979 1.4952
H 0.5839 1.0478 1.3305
H -1.0628 1.3737 0.7333